**Computed geometry (gas phase, Å, at the energy minimum)**

29
C9H17NO2
C 0.42 -1.33 0.79
H -2.94 0.64 2.11
H 0.91 -1.30 -4.57
H 0.80 1.38 0.11
H 0.20 -0.24 -1.63
C -0.24 1.68 0.25
C 1.29 -0.53 -3.91
C 1.73 -1.18 -2.62
O 2.69 -1.93 -2.56
C -2.41 1.23 1.36
H -0.24 2.72 0.57
C 1.23 -1.44 -0.27
H -2.49 2.28 1.65
H 2.17 -1.97 -0.23
C -0.92 -0.67 0.82
H 0.77 0.71 2.59
H -0.75 0.32 3.37
H -2.92 1.10 0.41
N 0.95 -0.90 -1.53
C -0.28 0.97 2.63
H 2.16 -0.08 -4.38
O 0.75 -1.87 2.01
H -1.38 -0.74 -0.18
H -1.55 -1.26 1.49
H -0.74 1.65 -0.72
H 1.62 -2.28 1.95
H -0.37 2.00 2.97
C -0.95 0.80 1.27
H 0.53 0.23 -3.76

Structure: CC(=O)N/C=C(/O)CC(C)(C)C

29
C9H17NO2
H -4.10 0.73 3.24
C -1.30 0.91 -0.14
H 1.36 -2.14 -2.08
C 3.00 0.02 -1.89
C 2.33 -1.08 0.24
H -1.46 1.04 -1.20
C -0.05 0.87 0.33
C 0.85 -1.23 -1.76
O -1.87 -0.55 2.30
H -4.48 -0.81 2.48
H -0.00 -1.51 -1.14
H 3.01 -0.45 0.82
H 0.48 -0.72 -2.65
H 1.52 -1.39 0.89
H 2.88 -1.97 -0.08
H 1.86 1.63 -0.11
H 2.66 0.54 -2.79
C 1.82 -0.34 -0.99
O 0.30 0.74 1.63
H -3.29 1.33 0.23
N -2.50 0.84 0.62
H 3.71 0.67 -1.37
C -4.14 0.20 2.29
H -0.43 0.26 2.08
H -4.83 0.71 1.63
H 3.53 -0.88 -2.20
C -2.74 0.12 1.74
H 0.80 1.48 -1.52
C 1.12 0.99 -0.60

Structure: CC(=O)N/C=C(\O)CC(C)(C)C